Isomers, computed (isolated molecules, 298.15 K)

**C6H4F3NS (±0.02 eV)**

isomer	relative enthalpy (eV)
FC(F)(F)c1cccc(S)n1	0.000
FC(F)(F)c1cncc(S)c1	0.162
FC(F)(F)c1cnccc1S	0.167
FC(F)(F)c1ccncc1S	0.233

**C11H12FNO2 (±0.011 eV)**

isomer	relative enthalpy (eV)
CCCC(=O)O/N=C/c1ccc(F)cc1	0.000
CCCC(=O)O/N=C\c1ccc(F)cc1	0.095

**C12H14O (±0.01 eV)**

isomer	relative enthalpy (eV)
C=C(/C=C/Cc1ccccc1)OC	0.000
C=C(/C=C\Cc1ccccc1)OC	0.126

**C11H12N2 (±0.02 eV)**

isomer	relative enthalpy (eV)
CC(C)c1nccc2cnccc12	0.000
c1cc2cn[nH]c2c2c1CCCC2	0.044
Nc1ccc2c(C3CC3)c[nH]c2c1	0.700
CC(C)c1cc2ccccc2nn1	0.759
N#Cc1cccc(/C=C/CCN)c1	0.816
N[C@@H]1C=C[C@@H](c2ccncc2)C=C1	1.191
N#C[C@H](Cc1ccncc1)C1CC1	1.305
CC#CC(=N)Cc1ccc(N)cc1	1.811

**C11H15NO (±0.01 eV)**

isomer	relative enthalpy (eV)
C=CC/C=C/C=C/C=C/NC(C)=O	0.000
C=CC/C=C/C=C/C=C\NC(C)=O	0.021
C=CC/C=C/C=C\C=C\NC(C)=O	0.055
C=CC/C=C/C=C\C=C/NC(C)=O	0.076

**C5H11NO3 (±0.018 eV)**

isomer	relative enthalpy (eV)
N[C@H](CCO)CC(=O)O	0.000
CC(=O)OC[C@H](N)CO	0.323
COC[C@H](N)CC(=O)O	0.405
COCC[C@H](N)C(=O)O	0.449
CO[C@H](N)COC(C)=O	0.608

**C8H4N2 (±0.02 eV)**

isomer	relative enthalpy (eV)
C#Cc1ncccc1C#N	0.000
C#Cc1cnc(C#C)cn1	1.717

**C9H16OS (±0.02 eV)**

isomer	relative enthalpy (eV)
CSCC(=O)/C=C/C(C)(C)C	0.000
CS[C@H](C=O)/C=C/C(C)(C)C	0.295
C[S@](=O)/C=C/C=C/C(C)(C)C	1.107
C=C(CO/C=C\C(C)C)SC	1.163
C[S@](=O)C=C=CCC(C)(C)C	1.790